Reaction energies, calculated (isolated molecules, 298.15 K, from a machine-learned potential, ±4 kJ/mol):

| reaction | reaction enthalpy (kJ/mol) |
| --- | --- |
| CC=Cc1cccc(C#N)c1 + methanol, CO -> N#Cc1cccc(C=CCO)c1 + methane, C | -18.6 |
| N#Cc1cccc(C2CC=CCC2CO)c1 -> N#Cc1cccc(C=CCO)c1 + 1,3-butadiene, C=CC=C | 161.7 |
| NC(=O)c1cccc(C=CC[N+](=O)[O-])c1 -> N#Cc1cccc(C=CC[N+](=O)[O-])c1 + water, O | 79.6 |
| N#Cc1cccc(CCC[N+](=O)[O-])c1 -> N#Cc1cccc(C=CC[N+](=O)[O-])c1 + hydrogen, [H][H] | 123.0 |
| NC(=O)CC1CC=CCC1c1cccc(-c2ccccc2)c1 -> NC(=O)CC=Cc1cccc(-c2ccccc2)c1 + 1,3-butadiene, C=CC=C | 159.4 |
| NC(=O)CC=Cc1ccc([N+](=O)[O-])c(-c2ccccc2)c1 + water, O -> NC(=O)CC=Cc1cccc(-c2ccccc2)c1 + nitric acid, O[N+](=O)[O-] | 107.4 |
| CNC(=O)c1cccc(C=CCC(N)=O)c1 + water, O -> NC(=O)CC=Cc1cccc(C(=O)O)c1 + methylamine, CN | 31.3 |
| NC(=O)CC(Br)C(Br)c1cccc(C(=O)O)c1 -> NC(=O)CC=Cc1cccc(C(=O)O)c1 + bromine, BrBr | 108.6 |